Geometry (calculated, isolated molecules, Å, at the energy minimum)

NC(=O)CNC(=O)OCS, C4H8N2O3S

18
NC(=O)CNC(=O)OCS C4H8N2O3S
N 2.5285 0.0890 -0.1104
C 2.1827 1.1526 -0.8698
O 2.9110 2.1028 -1.0832
C 0.7805 1.0706 -1.4699
N -0.2766 1.0586 -0.4800
C -0.6417 -0.0687 0.1557
O -0.1229 -1.1590 -0.0053
O -1.6611 0.1653 1.0060
C -2.1508 -0.9967 1.6753
S -3.1941 -2.0459 0.6550
H 3.4252 0.0961 0.3389
H 1.8810 -0.6687 0.0356
H 0.6963 0.1692 -2.0765
H 0.6528 1.9420 -2.1031
H -0.7359 1.9126 -0.2225
H -2.7728 -0.6178 2.4785
H -1.3194 -1.5704 2.0699
H -2.1828 -2.6314 0.0055

Rotational constants (GHz): 3.590, 0.464, 0.450

O=[N+]([O-])[C@@H]1CC[C@@H](Br)[C@@H]([N+](=O)[O-])C1, C6H9BrN2O4

22
O=[N+]([O-])[C@@H]1CC[C@@H](Br)[C@@H]([N+](=O)[O-])C1 C6H9BrN2O4
O 1.9993 -1.4745 -0.8172
N 1.7949 -0.4402 -1.4367
O 2.6383 0.1763 -2.0643
C 0.4006 0.1554 -1.4308
C 0.4683 1.5061 -0.7279
C 0.6353 1.3501 0.7780
C -0.4514 0.4797 1.3893
Br -2.1943 1.3591 1.2411
C -0.4731 -0.8730 0.6975
N -1.5543 -1.7319 1.3016
O -2.3857 -2.2258 0.5615
O -1.5037 -1.8777 2.5120
C -0.6149 -0.7912 -0.8106
H 0.1879 0.2972 -2.4878
H -0.4640 2.0297 -0.9392
H 1.2821 2.0911 -1.1507
H 1.5974 0.8773 1.0017
H 0.6362 2.3252 1.2606
H -0.3137 0.3454 2.4564
H 0.4494 -1.3870 0.9660
H -1.6050 -0.4078 -1.0553
H -0.5296 -1.7834 -1.2450

Rotational constants (GHz): 0.919, 0.452, 0.349

O=[N+]([O-])[C@@H]1CC[C@@H](Br)[C@H]([N+](=O)[O-])C1, C6H9BrN2O4

22
O=[N+]([O-])[C@@H]1CC[C@@H](Br)[C@H]([N+](=O)[O-])C1 C6H9BrN2O4
O -0.7128 -0.4366 -3.0842
N 0.2827 -0.9101 -2.5593
O 1.1754 -1.5066 -3.1393
C 0.4133 -0.7466 -1.0717
C -0.7545 -1.4313 -0.3818
C -0.6420 -1.2324 1.1282
C -0.5993 0.2474 1.4716
Br -0.4208 0.4779 3.3942
C 0.5598 0.9180 0.7640
N 0.5687 2.3961 1.0372
O 1.6364 2.8965 1.3446
O -0.4863 2.9922 0.8937
C 0.4559 0.7385 -0.7483
H 1.3557 -1.2319 -0.8268
H -0.7588 -2.4946 -0.6199
H -1.6828 -0.9992 -0.7569
H 0.2611 -1.7145 1.5086
H -1.4883 -1.6937 1.6332
H -1.5268 0.7486 1.2049
H 1.5115 0.5561 1.1471
H 1.3095 1.2141 -1.2317
H -0.4577 1.2121 -1.1074

Rotational constants (GHz): 1.034, 0.336, 0.279

O=[N+]([O-])[C@@H]1CC[C@H](Br)[C@H]([N+](=O)[O-])C1, C6H9BrN2O4

22
O=[N+]([O-])[C@@H]1CC[C@H](Br)[C@H]([N+](=O)[O-])C1 C6H9BrN2O4
O -2.4343 -0.1410 2.0458
N -2.5762 0.0884 0.8561
O -3.6277 0.3882 0.3115
C -1.3554 -0.0139 -0.0124
C -0.8196 -1.4362 0.0363
C 0.4360 -1.5373 -0.8226
C 1.4994 -0.5252 -0.4233
Br 2.2439 -0.9648 1.3270
C 0.9006 0.8734 -0.4104
N 1.9621 1.8766 -0.0355
O 2.9721 1.8612 -0.7208
O 1.7451 2.6269 0.8971
C -0.3254 0.9996 0.4706
H -1.7155 0.2353 -1.0089
H -1.5762 -2.1316 -0.3255
H -0.5915 -1.6901 1.0711
H 0.1833 -1.3477 -1.8708
H 0.8530 -2.5407 -0.7680
H 2.3527 -0.5522 -1.0921
H 0.6633 1.1275 -1.4464
H -0.0659 0.7930 1.5070
H -0.7237 2.0106 0.4141

Rotational constants (GHz): 0.872, 0.420, 0.350

COC(=O)[C@@H]([SiH3])c1ccccc1, C9H12O2Si

24
COC(=O)[C@@H]([SiH3])c1ccccc1 C9H12O2Si
C 0.8432 3.6359 1.3761
O 1.0715 2.5481 0.4722
C 0.4620 1.4014 0.8221
O -0.2398 1.3007 1.7975
C 0.8308 0.2931 -0.1208
Si 2.1760 -0.7715 0.6895
C -0.3077 -0.6057 -0.5421
C -1.2217 -1.1337 0.3725
C -2.2326 -1.9847 -0.0602
C -2.3369 -2.3350 -1.4015
C -1.4233 -1.8229 -2.3151
C -0.4184 -0.9637 -1.8870
H 1.3953 4.4738 0.9666
H -0.2175 3.8632 1.4326
H 1.2066 3.3827 2.3687
H 1.2840 0.7439 -1.0038
H 1.5874 -1.5077 1.8204
H 2.6766 -1.7123 -0.3287
H 3.2799 0.0862 1.1649
H -1.1489 -0.8623 1.4148
H -2.9387 -2.3780 0.6578
H -3.1215 -3.0010 -1.7312
H -1.4939 -2.0865 -3.3611
H 0.2873 -0.5638 -2.6041

Rotational constants (GHz): 1.409, 0.497, 0.450